Cube of single atoms of Si, Si19, calculated

Start (Å):
Si 0.04 -0.06 0.02
Si 2.07 0.05 -0.07
Si 4.26 0.03 -0.05
Si 4.47 1.94 -0.01
Si 4.48 3.96 0.04
Si 2.80 4.40 0.02
Si 0.69 4.58 -0.03
Si -0.04 3.05 -0.03
Si 0.03 0.05 3.36
Si 3.03 -0.04 4.51
Si 4.47 0.63 4.50
Si 4.59 2.91 4.58
Si 4.02 4.45 4.50
Si 1.92 4.57 4.55
Si -0.02 4.26 4.50
Si 0.05 2.14 4.56
Si 4.41 -0.04 2.25
Si 4.57 4.58 2.22
Si 0.05 4.52 2.18

Relaxed: Si19
Energy released: 3458 kJ/mol, ±2%

* * *

Fish of single atoms of C, Cl and Mg, C5Cl4Mg5

Start (Å):
C (5.44, -0.01, 0.03); Mg (2.00, 1.62, 0.09); C (0.34, 2.56, -0.07); Cl (-1.22, 1.58, -0.04); Mg (-2.66, 0.43, -0.04); C (-4.08, -0.84, 0.03); Cl (-5.43, -1.94, 0.08); Mg (-5.47, -0.03, -0.06); C (-5.40, 1.86, -0.14); Cl (-4.14, 0.79, -0.11); Mg (-1.21, -1.58, 0.02); C (0.30, -2.64, -0.01); Cl (2.02, -1.73, 0.04); Mg (3.77, -0.88, 0.05)

Relaxed: C5Cl4Mg5
Energy released: 36.6 eV, ±2%

* * *

Heart of single atoms of Al, Al20

Start (Å):
Al (0.13, 1.74, 0.01); Al (0.74, 3.36, -0.00); Al (2.16, 4.26, -0.03); Al (4.00, 4.11, 0.10); Al (5.40, 2.89, 0.06); Al (5.73, 1.36, 0.03); Al (5.22, -0.32, 0.07); Al (4.11, -1.69, -0.03); Al (2.80, -2.76, -0.03); Al (1.47, -4.01, 0.01); Al (0.43, -5.35, -0.04); Al (-1.55, -4.03, 0.04); Al (-2.99, -2.79, 0.09); Al (-4.11, -1.73, 0.04); Al (-5.25, -0.31, -0.11); Al (-5.63, 1.34, -0.05); Al (-5.43, 2.90, -0.02); Al (-4.00, 4.08, 0.07); Al (-2.24, 4.13, -0.08); Al (-0.85, 3.35, -0.02)

Relaxed: Al20
Energy released: 11511 kJ/mol, ±2%

Relaxed positions (Å):
Al -1.48 -2.96 0.44
Al 1.85 0.13 0.11
Al 1.21 1.17 2.74
Al 2.56 3.64 3.23
Al 2.39 4.92 0.47
Al 2.86 2.33 0.92
Al 0.38 3.55 1.65
Al 1.09 2.57 -1.00
Al -0.02 0.14 -1.80
Al 0.93 -2.10 -0.77
Al 0.87 -3.83 1.28
Al 0.06 -1.16 1.77
Al -0.19 -4.42 -1.43
Al -1.50 -2.15 -2.19
Al -2.51 0.16 -2.73
Al -1.09 2.37 -2.55
Al -1.34 3.70 -0.25
Al -0.65 1.29 0.81
Al -2.99 1.77 -0.60
Al -2.28 -0.60 0.02

* * *

Star of single atoms of Cl and Na, Na10Cl10

Start (Å):
Na (-0.91, 7.17, -0.11); Cl (-1.71, 4.40, 0.01); Na (-2.57, 1.67, -0.03); Cl (-3.42, -0.96, -0.20); Na (-4.39, -3.68, -0.02); Cl (-5.23, -6.40, -0.10); Na (-2.57, -5.66, -0.13); Cl (-0.23, -3.99, 0.05); Na (1.99, -2.28, 0.04); Cl (4.29, -0.61, -0.02); Na (6.61, 1.05, 0.04); Cl (8.87, 2.77, 0.09); Na (4.31, 3.00, 0.08); Cl (1.49, 2.96, 0.09); Na (-4.30, 3.08, -0.03); Cl (-7.02, 3.02, -0.13); Na (-6.52, 1.03, -0.03); Cl (2.46, -5.61, 0.05); Na (4.93, -7.31, -0.00); Cl (4.34, -3.62, 0.05)

Relaxed: Na10Cl10
Energy released: 402 kcal/mol, ±2%

* * *

Stick-man of single atoms of B and N, B9N9

Start (Å):
B 0.72 1.26 0.02
N -0.75 1.25 0.08
B -1.53 0.04 -0.00
N -0.83 -1.25 -0.00
B 0.76 -1.25 -0.04
N 0.06 -2.91 0.01
B -0.09 -4.41 0.08
N -0.04 -5.98 -0.02
B -3.53 -0.77 -0.10
N -2.04 -1.69 -0.06
B 1.97 -2.46 0.08
N 3.52 -1.98 -0.05
B -2.48 -9.99 -0.01
N -1.76 -8.78 -0.04
B -0.95 -7.69 -0.02
N 1.12 -7.49 0.07
B 1.67 -8.83 -0.01
N 2.50 -10.00 0.03

Relaxed: B9N9
Energy released: 2421 kJ/mol, ±2%

* * *

Wheel of single atoms of S, S27

Start (Å):
S 6.15 -0.02 0.03
S 5.56 2.10 0.08
S 4.49 3.79 -0.04
S 3.11 5.23 -0.08
S 0.92 5.79 0.10
S -1.03 5.82 -0.04
S -3.01 5.26 -0.04
S -4.33 3.91 0.00
S -5.53 1.99 -0.07
S -6.11 0.00 0.04
S -5.53 -1.98 0.02
S -4.41 -3.83 -0.02
S -3.05 -5.25 -0.14
S -1.02 -5.84 -0.09
S 0.86 -5.90 -0.10
S 3.07 -5.25 0.07
S 4.63 -3.77 -0.13
S 5.61 -2.01 -0.03
S -3.96 -0.05 0.07
S -2.04 -0.09 0.00
S 0.02 -0.13 -0.01
S 2.09 -0.12 -0.06
S 4.08 -0.00 0.02
S -0.08 -4.03 0.09
S 0.06 -1.97 -0.04
S -0.01 1.97 0.00
S 0.08 4.01 0.04

Relaxed: 3 S5, 2 S3 and 3 S2
Energy released: 22.9 eV, ±2%

Relaxed positions (Å):
S (4.33, 0.57, -0.96); S (4.99, 3.22, -0.46); S (5.46, 4.46, -1.84); S (2.17, 5.74, -0.75); S (0.75, 6.34, 0.33); S (-1.52, 3.86, 1.62); S (-2.54, 2.27, 2.35); S (-0.99, 1.18, 3.15); S (-5.72, 1.18, 0.68); S (-4.57, 1.70, -0.78); S (-2.95, 0.40, -0.90); S (-4.79, -2.96, -1.60); S (-3.00, -3.01, -2.23); S (-1.33, -5.70, 0.66); S (0.45, -6.44, -0.12); S (1.17, -3.08, 2.33); S (2.70, -3.90, 1.58); S (3.96, -0.70, 0.42); S (-3.34, -0.85, 0.69); S (-1.81, -2.03, 0.76); S (1.18, -1.55, -1.35); S (0.86, 0.20, -2.06); S (3.15, 2.29, -0.81); S (-0.28, -4.63, -0.78); S (2.14, -2.77, -2.47); S (-0.12, 0.95, 1.29); S (0.28, 2.90, 0.92)

Heated to 2200 K, 1.5 ps at each temperature: S7, 2 S5, 2 S3 and 2 S2